Conformers (calculated, gas phase, atoms numbered as in the SMILES, hydrogens last, ±0.4 kJ/mol)

N#C[C@@H]1CCC[C@@H](NC(=O)c2ccnnc2)CC[C@@H]1C(=O)O:

conformer  shape                                                                                                  relative energy (kJ/mol)
1          C6-C7-N8-C9 -76°; C7-N8-C9-O10 3°; N8-C9-C11-C12 160°; C18-C19-C20-O21 -1°; C19-C20-O22-H40 -179°      0.00
2          C6-C7-N8-C9 -154°; C7-N8-C9-O10 4°; N8-C9-C11-C12 -22°; C18-C19-C20-O21 -124°; C19-C20-O22-H40 -180°   4.33
3          C6-C7-N8-C9 70°; C7-N8-C9-O10 0°; N8-C9-C11-C12 -158°; C18-C19-C20-O21 6°; C19-C20-O22-H40 180°        5.55
4          C6-C7-N8-C9 -156°; C7-N8-C9-O10 -2°; N8-C9-C11-C12 -161°; C18-C19-C20-O21 -146°; C19-C20-O22-H40 177°  5.92

N#C[C@@H]1CCC[C@H](NC(=O)c2ccnnc2)CC[C@@H]1C(=O)O:

conformer  shape                                                                                                                               relative energy (kJ/mol)
1          C6-C7-N8-C9 148°; C7-N8-C9-O10 -2°; N8-C9-C11-C12 160°; C18-C19-C20-O21 -135°; C19-C20-O22-H40 177°                                 0.00
2          C6-C7-N8-C9 150°; C7-N8-C9-O10 -3°; N8-C9-C11-C12 -14°; C18-C19-C20-O21 104°; C19-C20-O22-H40 178°; hydrogen bond N8-H···N1 2.23 Å  2.17
3          C6-C7-N8-C9 79°; C7-N8-C9-O10 -1°; N8-C9-C11-C12 -165°; C18-C19-C20-O21 -135°; C19-C20-O22-H40 178°                                 3.03
4          C6-C7-N8-C9 158°; C7-N8-C9-O10 2°; N8-C9-C11-C12 -26°; C18-C19-C20-O21 -141°; C19-C20-O22-H40 177°                                  5.92
5          C6-C7-N8-C9 79°; C7-N8-C9-O10 -3°; N8-C9-C11-C12 -160°; C18-C19-C20-O21 -143°; C19-C20-O22-H40 177°                                 6.61

N#C[C@@H]1CCC[C@H](NC(=O)c2ccnnc2)CC[C@H]1C(=O)O:

conformer  shape                                                                                               relative energy (kJ/mol)
1          C6-C7-N8-C9 78°; C7-N8-C9-O10 4°; N8-C9-C11-C12 158°; C18-C19-C20-O21 138°; C19-C20-O22-H40 -178°   0.00
2          C6-C7-N8-C9 80°; C7-N8-C9-O10 2°; N8-C9-C11-C12 -158°; C18-C19-C20-O21 140°; C19-C20-O22-H40 -177°  0.76
3          C6-C7-N8-C9 157°; C7-N8-C9-O10 2°; N8-C9-C11-C12 -25°; C18-C19-C20-O21 -12°; C19-C20-O22-H40 177°   3.10
4          C6-C7-N8-C9 156°; C7-N8-C9-O10 0°; N8-C9-C11-C12 -25°; C18-C19-C20-O21 141°; C19-C20-O22-H40 -177°  6.00
5          C6-C7-N8-C9 156°; C7-N8-C9-O10 -1°; N8-C9-C11-C12 21°; C18-C19-C20-O21 93°; C19-C20-O22-H40 177°    7.05

N#C[C@@H]1CCC[C@@H](NC[C@H]2CCCO2)O1:

conformer  shape                                                                                          relative energy (kJ/mol)
1          C6-C7-N8-C9 -178°; C7-N8-C9-C10 172°; N8-C9-C10-C11 -63°; C2 on C3 axial; N8 on C7 equatorial  0.00
2          C6-C7-N8-C9 179°; C7-N8-C9-C10 67°; N8-C9-C10-C11 57°; C2 on C3 axial; N8 on C7 equatorial     9.90
3          C6-C7-N8-C9 66°; C7-N8-C9-C10 -120°; N8-C9-C10-C11 -55°; C2 on C3 axial; N8 on C7 equatorial   11.70
4          C6-C7-N8-C9 60°; C7-N8-C9-C10 172°; N8-C9-C10-C11 63°; C2 on C3 axial; N8 on C7 equatorial     13.24
5          C6-C7-N8-C9 -74°; C7-N8-C9-C10 -174°; N8-C9-C10-C11 -62°; C2 on C3 axial; N8 on C7 equatorial  16.48

N#C[C@@H]1CCC[C@@H](OC(=O)n2ccnn2)C1:

conformer  shape                                                                                        relative energy (kJ/mol)
1          C6-C7-O8-C9 -80°; C7-O8-C9-O10 -1°; O8-C9-N11-C12 179°; C2 on C3 axial; O8 on C7 equatorial  0.00
2          C6-C7-O8-C9 -81°; C7-O8-C9-O10 -1°; O8-C9-N11-C12 0°; C2 on C3 equatorial; O8 on C7 axial    7.45
3          C6-C7-O8-C9 -79°; C7-O8-C9-O10 -1°; O8-C9-N11-C12 1°; C2 on C3 axial; O8 on C7 equatorial    8.31
4          C6-C7-O8-C9 64°; C7-O8-C9-O10 1°; O8-C9-N11-C12 -180°; C2 on C3 axial; O8 on C7 equatorial   9.42
5          C6-C7-O8-C9 64°; C7-O8-C9-O10 1°; O8-C9-N11-C12 0°; C2 on C3 axial; O8 on C7 equatorial      13.37

N#C[C@@H]1CCC[C@H](OC(=O)n2ccnn2)C1:

conformer  shape                                                                                             relative energy (kJ/mol)
1          C6-C7-O8-C9 157°; C7-O8-C9-O10 -1°; O8-C9-N11-C12 180°; C2 on C3 equatorial; O8 on C7 equatorial  0.00
2          C6-C7-O8-C9 169°; C7-O8-C9-O10 -1°; O8-C9-N11-C12 -174°; C2 on C3 axial; O8 on C7 axial           1.94
3          C6-C7-O8-C9 82°; C7-O8-C9-O10 2°; O8-C9-N11-C12 1°; C2 on C3 equatorial; O8 on C7 equatorial      6.59
4          C6-C7-O8-C9 -64°; C7-O8-C9-O10 -1°; O8-C9-N11-C12 0°; C2 on C3 equatorial; O8 on C7 equatorial    16.89
5          C6-C7-O8-C9 162°; C7-O8-C9-O10 -1°; O8-C9-N11-C12 180°                                            24.05